# Conformers, computed (isolated molecules, atoms numbered as in the SMILES, hydrogens last, machine-learned potential, ±0.1 kcal/mol)

## C=C(C)CC(=O)C(=O)CCC#N

conformer	shape	relative energy (kcal/mol)
1	C1-C2-C4-C5 -98°; C2-C4-C5-O6 -92°; C4-C5-C7-O8 20°; C5-C7-C9-C10 -179°; C7-C9-C10-C11 -178°	0.00
2	C1-C2-C4-C5 98°; C2-C4-C5-O6 89°; C4-C5-C7-O8 -9°; C5-C7-C9-C10 172°; C7-C9-C10-C11 -70°	0.45
3	C1-C2-C4-C5 -111°; C2-C4-C5-O6 1°; C4-C5-C7-O8 4°; C5-C7-C9-C10 179°; C7-C9-C10-C11 -179°	0.65
4	C1-C2-C4-C5 112°; C2-C4-C5-O6 -3°; C4-C5-C7-O8 -6°; C5-C7-C9-C10 -171°; C7-C9-C10-C11 69°	0.95
5	C1-C2-C4-C5 -92°; C2-C4-C5-O6 -92°; C4-C5-C7-O8 26°; C5-C7-C9-C10 63°; C7-C9-C10-C11 62°	1.10

## C=C(C)CC(=O)C(=O)CCF

conformer	shape	relative energy (kcal/mol)
1	C1-C2-C4-C5 -97°; C2-C4-C5-O6 -90°; C4-C5-C7-O8 14°; C5-C7-C9-C10 180°; C7-C9-C10-F11 180°	0.00
2	C1-C2-C4-C5 -97°; C2-C4-C5-O6 -89°; C4-C5-C7-O8 11°; C5-C7-C9-C10 -164°; C7-C9-C10-F11 71°	0.15
3	C1-C2-C4-C5 106°; C2-C4-C5-O6 102°; C4-C5-C7-O8 -28°; C5-C7-C9-C10 -95°; C7-C9-C10-F11 62°	0.44
4	C1-C2-C4-C5 -110°; C2-C4-C5-O6 1°; C4-C5-C7-O8 4°; C5-C7-C9-C10 179°; C7-C9-C10-F11 -180°	0.58
5	C1-C2-C4-C5 112°; C2-C4-C5-O6 -5°; C4-C5-C7-O8 4°; C5-C7-C9-C10 159°; C7-C9-C10-F11 -69°	0.61